Enthalpies of isomers (computed, isolated molecules, 298.15 K, machine-learned potential, ±0.011 eV):

C13H20BrN3OS2:

isomer,enthalpy above the lowest of these (eV)
CO[C@@H]1S[C@@H]2CS[C@H](C#N)[C@@H](C)C[C@]23[C@@H]1C[C@@]3(Br)NN,1.043
CO[C@@H]1S[C@H]2CS[C@@H](C#N)[C@@H](C)C[C@@]23[C@H]1C[C@]3(Br)NN,0.951
CO[C@@H]1S[C@@H]2CS[C@H](C#N)[C@H](C)C[C@]23[C@H]1C[C@@]3(Br)NN,0.024
CO[C@@H]1S[C@@H]2CS[C@H](C#N)[C@H](C)C[C@]23[C@H]1C[C@]3(Br)NN,0.000

C7H12OS:

isomer,enthalpy above the lowest of these (eV)
C1CS[C@@H]2OCC[C@H]2C1,0.104
C1CS[C@@H]2OCC[C@@H]2C1,0.000

C7H7N:

isomer,enthalpy above the lowest of these (eV)
C#C/C=C(/C)CC#N,0.000
C#C/C=C(\C)CC#N,0.000

C18H29N5O:

isomer,enthalpy above the lowest of these (eV)
CN(C)[C@@H]1CN[C@@H]2CCC[C@@]2(C(=O)Nc2n[nH]c3c2CCCC3)C1,0.259
CN(C)[C@@H]1CN[C@H]2CCC[C@@]2(C(=O)Nc2n[nH]c3c2CCCC3)C1,0.056
CN(C)[C@@H]1CN[C@@H]2CCC[C@]2(C(=O)Nc2n[nH]c3c2CCCC3)C1,0.044
CN(C)[C@@H]1CN[C@H]2CCC[C@]2(C(=O)Nc2n[nH]c3c2CCCC3)C1,0.000